Bond dissociation enthalpy by substituent, calculated (isolated molecules, 298.15 K, ±0.03 eV)

substituent: molecule | product | bond dissociation enthalpy (eV)
tert-butyl: CC(=O)OCC(C)OC(=O)CC(C)(C)C | [CH2]C(COC(C)=O)OC(=O)CC(C)(C)C + [H] | 4.463
H: CC(=O)OCC(C)OC(C)=O | [CH2]C(COC(C)=O)OC(C)=O + [H] | 4.466
trifluoromethyl: CC(=O)OCC(C)OC(=O)CC(F)(F)F | [CH2]C(COC(C)=O)OC(=O)CC(F)(F)F + [H] | 4.478
phenyl: CC(=O)OCC(C)OC(=O)Cc1ccccc1 | [CH2]C(COC(C)=O)OC(=O)Cc1ccccc1 + [H] | 4.482
mercapto: CC(=O)OCC(C)OC(=O)CS | [CH2]C(COC(C)=O)OC(=O)CS + [H] | 4.496

ethyl: CCc1ccc2cccc([N+](=O)[O-])c2c1 | CCc1c[c]c2cccc([N+](=O)[O-])c2c1 + [H] | 4.910
methyl: Cc1ccc2cccc([N+](=O)[O-])c2c1 | Cc1c[c]c2cccc([N+](=O)[O-])c2c1 + [H] | 4.912
vinyl: C=Cc1ccc2cccc([N+](=O)[O-])c2c1 | C=Cc1c[c]c2cccc([N+](=O)[O-])c2c1 + [H] | 4.913
acetamido: CC(=O)Nc1ccc2cccc([N+](=O)[O-])c2c1 | CC(=O)Nc1c[c]c2cccc([N+](=O)[O-])c2c1 + [H] | 4.917
bromo: O=[N+]([O-])c1cccc2ccc(Br)cc12 | O=[N+]([O-])c1cccc2[c]cc(Br)cc12 + [H] | 4.925

4-fluorophenyl: N#CCc1ccc(-c2ccc(F)cc2)cc1 | N#CCc1c[c]c(-c2ccc(F)cc2)cc1 + [H] | 4.889
4-nitrophenyl: N#CCc1ccc(-c2ccc([N+](=O)[O-])cc2)cc1 | N#CCc1c[c]c(-c2ccc([N+](=O)[O-])cc2)cc1 + [H] | 4.895
acetyl: CC(=O)c1ccc(CC#N)cc1 | CC(=O)c1[c]cc(CC#N)cc1 + [H] | 4.902
phenoxy: N#CCc1ccc(Oc2ccccc2)cc1 | N#CCc1c[c]c(Oc2ccccc2)cc1 + [H] | 4.936
cyano: N#CCc1ccc(C#N)cc1 | N#CCc1c[c]c(C#N)cc1 + [H] | 4.981